## Bonds broken and formed, calculated (gas phase, 298.15 K, bond dissociation enthalpies in kJ/mol, machine-learned potential, ±3 kJ/mol)

CC(C)(C)C(N)C(=O)NCBr + water (O) → O=C(O)NCBr + CC(C)(C)CN: ΔH -2.3 kJ/mol
  broken: C-C in CC(C)(C)C(N)C(=O)NCBr 352.8, O-H in water (O) 496.4
  formed: C-O in O=C(O)NCBr 463.3, C-H in CC(C)(C)CN 388.2

CS(=O)(=O)c1cccnc1C(N)=O + chloromethane (CCl) → dimethyl sulfone (CS(C)(=O)=O) + NC(=O)c1ncccc1Cl: ΔH -9.7 kJ/mol
  broken: S-C in CS(=O)(=O)c1cccnc1C(N)=O 331.2, C-Cl in chloromethane (CCl) 349.7
  formed: S-C in dimethyl sulfone (CS(C)(=O)=O) 302.3, C-Cl in NC(=O)c1ncccc1Cl 388.3

COC(=O)CC=NCC(C)=O + hydrogen chloride (Cl) → CC(=O)CCl + COC(=O)CC=N: ΔH 23.2 kJ/mol
  broken: C-N in COC(=O)CC=NCC(C)=O 289.8, Cl-H in hydrogen chloride (Cl) 431.1
  formed: C-Cl in CC(=O)CCl 318.9, N-H in COC(=O)CC=N 378.8

CSCC(=O)Nc1cccc(CN)c1 + water (O) → NCc1cccc(NC(=O)CO)c1 + methanethiol (CS): ΔH 49.8 kJ/mol
  broken: C-S in CSCC(=O)Nc1cccc(CN)c1 296.5, O-H in water (O) 496.4
  formed: C-O in NCc1cccc(NC(=O)CO)c1 382.8, S-H in methanethiol (CS) 360.3

CC(=O)Nc1ccccc1NC(C)=O + hydrogen peroxide (OO) → CC(=O)NO + CC(=O)Nc1ccccc1O: ΔH -99.8 kJ/mol
  broken: N-C in CC(=O)Nc1ccccc1NC(C)=O 466.3, O-O in hydrogen peroxide (OO) 209.5
  formed: N-O in CC(=O)NO 294.1, C-O in CC(=O)Nc1ccccc1O 481.5